## Conformers, computed (isolated molecules, atoms numbered as in the SMILES, hydrogens last, ±0.1 kcal/mol)

### N#C[C@@H]1CCC(=O)[C@H](S)C1

conformer: shape; relative energy (kcal/mol)
1: C6-C8-S9-H17 -3°; 0.00
2: C6-C8-S9-H17 179°; 0.95
3: C6-C8-S9-H17 67°; 1.38
4: C6-C8-S9-H17 21°; 3.27
5: C6-C8-S9-H17 -176°; 4.59

19
N#C[C@@H]1CCC(=O)[C@H](S)C1 conformer 1, 0.00 kcal/mol
N 2.8813 -2.1935 1.2050
C 1.8750 -1.6824 0.9535
C 0.6130 -1.0214 0.6150
C 0.2738 -1.2346 -0.8628
C -1.0402 -0.5354 -1.2158
C -0.9956 0.9261 -0.8342
O -1.1939 1.8114 -1.6316
C -0.6431 1.1682 0.6291
S -0.6001 2.9202 1.0712
C 0.6886 0.4739 0.9449
H -0.1667 -1.4812 1.2290
H 0.2033 -2.2981 -1.0845
H 1.0836 -0.8286 -1.4718
H -1.2548 -0.6065 -2.2790
H -1.8603 -1.0046 -0.6656
H -1.4294 0.6869 1.2180
H -0.8521 3.3407 -0.1766
H 0.9338 0.6188 1.9959
H 1.4836 0.9403 0.3603

19
N#C[C@@H]1CCC(=O)[C@H](S)C1 conformer 2, 0.95 kcal/mol
N -3.4601 -1.3551 0.4750
C -2.4662 -0.8697 0.1379
C -1.1968 -0.2685 -0.2755
C -0.2358 -1.3404 -0.7984
C 1.0821 -0.7028 -1.2406
C 1.6806 0.1262 -0.1273
O 2.8033 -0.0388 0.2862
C 0.7413 1.1676 0.4580
S 1.5961 2.0117 1.8119
C -0.5662 0.5000 0.8935
H -1.4215 0.4335 -1.0840
H -0.0496 -2.0626 -0.0012
H -0.6890 -1.8820 -1.6269
H 1.8095 -1.4541 -1.5378
H 0.8977 -0.0445 -2.0941
H 0.5248 1.8856 -0.3383
H 0.5697 2.8285 2.0806
H -1.2581 1.2542 1.2660
H -0.3618 -0.1888 1.7151

19
N#C[C@@H]1CCC(=O)[C@H](S)C1 conformer 3, 1.38 kcal/mol
N 2.5204 1.7831 -0.5647
C 1.4977 1.5561 -0.0751
C 0.2146 1.2833 0.5844
C 0.3507 0.1166 1.5696
C 0.5781 -1.2052 0.8364
C -0.5520 -1.4710 -0.1280
O -1.1748 -2.5090 -0.1468
C -0.8815 -0.3477 -1.0954
S 0.3614 -0.3719 -2.4359
C -0.9230 1.0229 -0.4129
H -0.0332 2.1889 1.1406
H 1.1669 0.3063 2.2647
H -0.5712 0.0630 2.1525
H 1.5090 -1.1486 0.2668
H 0.6442 -2.0419 1.5268
H -1.8519 -0.5602 -1.5369
H -0.0405 -1.5463 -2.9364
H -1.8535 1.0717 0.1562
H -0.9615 1.8098 -1.1658

19
N#C[C@@H]1CCC(=O)[C@H](S)C1 conformer 4, 3.27 kcal/mol
N -0.0564 3.5317 -0.7506
C -0.4386 2.4525 -0.5859
C -0.8842 1.0753 -0.3600
C -0.7538 0.7028 1.1335
C 0.6032 0.0797 1.4315
C 0.8125 -1.1988 0.6467
O 1.5545 -2.0744 1.0204
C 0.0087 -1.2761 -0.6487
S 0.6987 -2.4581 -1.8291
C -0.0754 0.1190 -1.2655
H -1.9372 1.0310 -0.6394
H -0.9171 1.5825 1.7521
H -1.5401 -0.0101 1.3829
H 0.7325 -0.1433 2.4882
H 1.4064 0.7669 1.1481
H -0.9969 -1.6057 -0.3673
H 1.3759 -3.1460 -0.8998
H 0.9375 0.4981 -1.4037
H -0.5300 0.0732 -2.2535

### C=C[C@@H](CCl)OC(=O)C[C@H]1CO1

conformer: shape | relative energy (kcal/mol)
1: C1-C2-C3-C4 118°; C2-C3-C4-Cl5 -68°; C2-C3-O6-C7 156°; C3-O6-C7-O8 -5°; O6-C7-C9-C10 -103° | 0.00
2: C1-C2-C3-C4 125°; C2-C3-C4-Cl5 -176°; C2-C3-O6-C7 90°; C3-O6-C7-O8 0°; O6-C7-C9-C10 162° | 0.01
3: C1-C2-C3-C4 113°; C2-C3-C4-Cl5 61°; C2-C3-O6-C7 161°; C3-O6-C7-O8 -1°; O6-C7-C9-C10 161° | 0.13
4: C1-C2-C3-C4 113°; C2-C3-C4-Cl5 60°; C2-C3-O6-C7 160°; C3-O6-C7-O8 1°; O6-C7-C9-C10 -161° | 0.14
5: C1-C2-C3-C4 -125°; C2-C3-C4-Cl5 63°; C2-C3-O6-C7 160°; C3-O6-C7-O8 -2°; O6-C7-C9-C10 162° | 0.48

### C#CCC[C@@](N)(O)CC#N

1: C2-C3-C4-C5 -63°; C3-C4-C5-N6 -50°; C4-C5-N6-H16 -63°; C4-C5-O7-H18 -53°; C4-C5-C8-C9 66° | 0.00
2: C2-C3-C4-C5 80°; C3-C4-C5-N6 60°; C4-C5-N6-H16 176°; C4-C5-O7-H18 61°; C4-C5-C8-C9 -64° | 0.76
3: C2-C3-C4-C5 -172°; C3-C4-C5-N6 62°; C4-C5-N6-H16 174°; C4-C5-O7-H18 56°; C4-C5-C8-C9 -60° | 1.01
4: C2-C3-C4-C5 -180°; C3-C4-C5-N6 -60°; C4-C5-N6-H16 -52°; C4-C5-O7-H18 -79°; C4-C5-C8-C9 64° | 1.29
5: C2-C3-C4-C5 -82°; C3-C4-C5-N6 180°; C4-C5-N6-H16 175°; C4-C5-O7-H18 -77°; C4-C5-C8-C9 172° | 2.09